A distorted molecule, computed forces (eV/Å, ±0.009) and positions (Å). Atoms in the order of the SMILES, hydrogens last

**C[S@](=O)[C@H](C=O)/C=C/c1cccs1**

Energy above the relaxed shape: 2.050 eV

atom	Fx (eV/Å)	Fy (eV/Å)	Fz (eV/Å)	x (Å)	y (Å)	z (Å)
C1	-3.691	3.387	-2.944	-1.702	2.347	0.540
S2	1.595	-1.148	1.187	-0.645	2.114	1.836
O3	-0.124	1.442	0.925	-0.305	3.429	2.359
C4	-3.422	0.730	-5.860	0.847	1.704	0.876
C5	2.425	1.098	2.730	1.182	2.969	-0.063
O6	-0.561	-0.483	0.613	1.097	3.061	-1.258
C7	-0.105	2.027	-0.627	0.536	0.516	-0.057
C8	-1.700	-3.013	-3.961	0.662	-0.682	0.461
C9	0.251	0.467	-0.966	0.303	-1.926	-0.324
C10	-0.490	-0.490	1.301	0.444	-3.231	0.060
C11	0.222	1.938	-0.496	0.005	-4.224	-0.868
C12	-1.089	-5.434	-2.142	-0.370	-3.575	-2.025
S13	0.484	4.397	0.866	-0.280	-1.987	-2.001
H14	0.135	-0.515	0.168	-2.002	1.470	-0.015
H15	-0.418	-1.373	1.660	-1.330	3.123	-0.262
H16	2.495	-1.211	-0.543	-2.732	2.841	0.938
H17	2.481	-0.432	2.182	1.603	1.512	1.515
H18	-1.422	-1.487	-1.478	1.749	3.820	0.596
H19	0.859	-0.127	2.385	0.165	0.681	-1.157
H20	0.944	-0.034	2.706	0.932	-0.957	1.403
H21	0.242	-0.230	-0.106	0.700	-3.436	1.093
H22	0.121	-0.764	0.334	-0.038	-5.273	-0.759
H23	0.769	1.255	2.065	-0.744	-4.123	-2.993